Calculated geometry (isolated molecules, Å, at the energy minimum)

21
C7H9NOS3
C -1.7515 1.4814 -1.6723
C -0.9450 -1.4871 1.8687
C -0.9284 0.8160 -2.5357
H -0.6913 -1.8674 3.8395
H -1.2713 0.3560 -3.4491
C 0.4218 0.8027 -2.0897
H 2.0060 2.5454 0.3116
H -2.8110 1.6502 -1.7596
H 2.7017 1.2956 -0.7304
H -0.4032 -2.5462 0.1005
S -0.8953 2.0942 -0.3231
O -2.0884 -1.0821 1.9302
S 1.8564 0.4594 1.3641
N -0.2652 -1.9709 2.9369
H -0.6786 -0.8161 -0.1304
C 0.5960 1.4630 -0.9031
C -0.2312 -1.5550 0.5275
S 1.5739 -1.3840 0.5591
H 1.2332 0.3164 -2.6103
H 0.7249 -2.1228 2.8741
C 1.8465 1.5512 -0.1087

Structure: NC(=O)CSSCc1cccs1

24
C7H14O3
H -0.3814 -0.2456 2.0168
H 3.0838 -0.1238 1.7388
C 0.0226 0.7586 1.8971
H 1.5372 0.6113 3.4098
H 0.5754 -0.2036 -2.5186
H -0.3596 -1.4199 0.1158
C 1.4677 0.7952 2.3354
O 0.4435 2.2247 0.0673
C 0.7402 -0.7661 -1.6005
H -1.8641 -1.0902 -2.5151
H -0.7227 2.0019 -1.5566
H -2.5316 -1.7636 -1.0257
C -1.1069 0.5102 -0.4342
H -2.0425 0.3683 0.1211
H -1.2491 -2.6220 -1.8846
C -0.5586 -0.8783 -0.8129
H -0.5682 1.4302 2.5250
H 1.5216 -0.2755 -1.0217
H 1.8878 1.7772 2.1132
O 2.1404 -0.2236 1.6058
O -1.3698 1.2842 -1.5756
H 1.0969 -1.7595 -1.8710
C -1.6169 -1.6352 -1.6051
C -0.1457 1.2452 0.4755

Structure: CC(C)[C@H](O)C(=O)CCO

16
C4H8N3P
N 0.9483 -0.3678 2.4164
H 0.7843 -0.5274 3.3931
H -2.2102 0.0366 -0.1937
P -0.1307 -0.6967 -1.2785
H -2.0523 -1.7270 -0.2202
C 0.5888 -0.3713 0.3598
H 0.9636 1.3231 -2.0323
H -0.5437 1.0369 -2.9110
N 0.0218 -0.7380 1.5013
N 1.8225 0.2101 0.5060
C -0.0762 1.0200 -1.9272
C 2.0039 0.1948 1.8085
C -1.8940 -0.8159 -0.7931
H 2.8603 0.5709 2.3404
H -0.5902 1.7209 -1.2699
H -2.4963 -0.8691 -1.6995

Structure: CP(C)c1nc[nH]n1

21
C7H12S2
H -2.4003 0.3569 -1.4265
H 2.4219 0.7960 -1.6775
C -0.5427 1.1135 -0.6393
C 0.3271 0.9892 0.6070
C 0.6550 -0.4585 0.9674
H -2.3114 -1.8304 -0.2272
H -0.2574 -2.4080 1.0759
H 1.1042 -0.4761 1.9593
H 3.7010 0.5660 -0.4661
S 1.9222 -1.0469 -0.2100
C 2.6273 0.5771 -0.6325
H -2.4039 0.5941 0.3126
C -1.7935 0.2473 -0.5272
C -0.5722 -1.3714 0.9464
H -0.8549 -1.5726 -1.1767
S 1.9154 1.8400 0.4457
H -0.1756 1.4559 1.4588
H 0.0337 0.7966 -1.5116
H -1.1800 -1.1179 1.8205
H -0.7996 2.1625 -0.7867
C -1.4163 -1.2132 -0.3121

Structure: C1CC[C@@H]2SCS[C@@H]2C1

22
C10H11N
C -0.0286 1.5480 -0.8522
C 0.5052 -2.6862 0.0217
C 0.1490 -0.3238 0.6671
H -0.3495 2.5886 2.3440
C -0.3648 3.9112 -0.0366
C 0.6914 -3.5605 -0.9375
H 0.6074 4.4036 -0.0856
N -0.3219 -4.2016 -1.6762
H -1.2271 -4.1273 -1.2386
H -0.0319 1.9275 -1.8663
C -0.2069 1.9214 1.5036
C -0.2059 2.4379 0.2108
H -0.9345 4.3839 0.7614
C 0.1464 0.1912 -0.6324
H 1.6989 -3.7912 -1.2618
C -0.0311 0.5606 1.7299
C 0.3305 -1.7593 0.9377
H -0.1071 -5.1672 -1.8695
H 0.2784 -0.4842 -1.4676
H 0.3153 -2.0489 1.9847
H -0.0368 0.1785 2.7429
H -0.8763 4.0977 -0.9794

Structure: Cc1ccc(C=C=CN)cc1